Distorted molecules: calculated forces (eV/Å, ±0.009) and positions (Å); atoms in the order of the SMILES, hydrogens last

N#C[C@@H]1C(=O)NC(=O)[C@@H]1CF

Energy above the relaxed shape: 0.246 eV

Forces:
N1 -1.470 3.208 -1.072
C2 1.382 -3.534 1.548
C3 0.152 0.284 -0.711
C4 0.862 -0.102 1.498
O5 -0.561 -0.004 -1.863
N6 0.216 0.773 1.503
C7 -0.120 -2.165 -0.022
O8 -0.059 1.659 -1.453
C9 1.008 1.152 0.860
C10 0.705 -1.404 0.555
F11 -0.865 -0.013 -0.514
H12 -0.258 -0.235 -0.002
H13 -0.135 -0.390 -0.139
H14 -0.869 -0.376 -0.292
H15 -0.006 0.616 0.114
H16 0.021 0.531 -0.012

Positions:
N1 -0.423 2.667 -1.599
C2 0.065 1.695 -1.308
C3 0.634 0.441 -0.791
C4 0.040 -0.794 -1.486
O5 -0.220 -0.933 -2.625
N6 0.010 -1.783 -0.526
C7 0.271 -1.337 0.794
O8 0.301 -2.087 1.766
C9 0.482 0.154 0.703
C10 -0.692 0.878 1.353
F11 -1.822 0.452 0.723
H12 1.703 0.471 -1.049
H13 -0.269 -2.723 -0.714
H14 1.420 0.450 1.243
H15 -0.601 1.939 1.254
H16 -0.751 0.511 2.384

Bond to hydrogen, length, relaxed length, force on H away from its neighbour:
C3–H12 1.100 1.092 -0.257
N6–H13 0.998 1.007 0.431
C9–H14 1.122 1.088 -0.966
C10–H15 1.069 1.088 0.600
C10–H16 1.096 1.088 -0.190

COC(=O)C[C@@H](O)c1ccc(N)cc1

Energy above the relaxed shape: 0.614 eV

Forces:
C1 0.004 -0.040 0.008
O2 -0.006 -0.019 0.020
C3 0.006 -0.003 -0.011
O4 -0.002 0.015 -0.005
C5 0.013 0.023 -0.006
C6 -0.030 -0.016 0.018
O7 0.023 -0.001 -0.037
C8 0.013 0.001 -0.023
C9 -0.022 0.020 0.007
C10 0.032 0.011 -0.054
C11 0.107 -0.161 0.167
N12 1.883 -1.352 3.922
C13 -0.063 -0.002 0.035
C14 0.035 0.022 -0.005
H15 -0.001 0.006 0.005
H16 -0.003 0.031 -0.015
H17 0.001 0.003 -0.004
H18 -0.002 -0.002 0.005
H19 0.002 0.000 0.000
H20 0.008 -0.003 0.001
H21 -0.022 -0.001 0.036
H22 0.010 -0.004 -0.001
H23 -0.014 -0.013 0.009
H24 -0.047 -0.170 0.166
H25 -1.923 1.661 -4.239
H26 0.008 -0.007 -0.004
H27 -0.007 -0.001 0.003

Positions:
C1 2.484 1.514 -4.204
O2 1.669 1.556 -3.025
C3 1.577 0.395 -2.368
O4 2.112 -0.622 -2.750
C5 0.756 0.522 -1.114
C6 0.374 -0.837 -0.528
O7 1.530 -1.578 -0.191
C8 -0.466 -0.651 0.708
C9 0.109 -0.647 1.976
C10 -0.668 -0.424 3.106
C11 -2.040 -0.196 2.994
N12 -2.812 0.088 4.126
C13 -2.618 -0.201 1.723
C14 -1.836 -0.431 0.600
H15 2.069 0.815 -4.924
H16 2.475 2.523 -4.597
H17 3.495 1.207 -3.950
H18 -0.129 1.119 -1.331
H19 1.344 1.076 -0.380
H20 -0.216 -1.381 -1.274
H21 2.032 -1.665 -1.010
H22 1.167 -0.837 2.076
H23 -0.207 -0.427 4.085
H24 -3.783 -0.155 4.029
H25 -2.356 -0.360 5.151
H26 -3.682 -0.031 1.619
H27 -2.306 -0.445 -0.376

Bond to hydrogen, length, relaxed length, force on H away from its neighbour:
C1–H15 1.086 1.086 -0.007
C1–H16 1.083 1.083 0.034
C1–H17 1.087 1.087 -0.001
C5–H18 1.089 1.089 0.000
C5–H19 1.092 1.092 0.001
C6–H20 1.096 1.096 -0.003
O7–H21 0.965 0.965 -0.042
C9–H22 1.080 1.080 0.010
C10–H23 1.082 1.082 0.002
N12–H24 1.006 1.006 0.070
N12–H25 1.208 1.007 -4.939
C13–H26 1.083 1.083 -0.009
C14–H27 1.083 1.083 0.000

CCCC(=O)C[S@@](C)=O

Energy above the relaxed shape: 4.211 eV

Forces:
C1 0.937 3.396 -2.404
C2 0.318 -2.628 0.101
C3 -4.895 1.346 0.480
C4 -0.129 -4.422 -0.442
O5 1.689 4.378 -1.450
C6 -7.589 -5.793 1.765
S7 3.010 7.536 1.157
C8 10.473 -4.208 9.039
O9 0.157 -4.053 -2.198
H10 -0.063 -0.398 -0.296
H11 -0.924 -1.025 3.236
H12 0.754 -0.101 0.095
H13 -0.339 0.151 -0.246
H14 -0.202 0.524 -0.747
H15 1.695 -0.974 0.867
H16 2.286 0.724 -0.279
H17 0.063 -0.067 0.405
H18 4.660 4.026 -1.580
H19 0.317 -3.595 -1.761
H20 -12.007 4.558 -4.652
H21 -0.210 0.623 -1.094

Positions:
C1 0.827 1.197 2.941
C2 0.428 0.145 2.017
C3 0.864 0.311 0.567
C4 0.390 -0.758 -0.301
O5 -0.183 -1.862 0.049
C6 0.772 -0.538 -1.797
S7 -0.789 0.097 -2.690
C8 -2.100 -0.870 -2.346
O9 -0.984 1.554 -1.876
H10 0.422 2.196 2.689
H11 0.572 1.105 3.910
H12 1.885 1.368 2.897
H13 -0.636 -0.046 2.062
H14 0.849 -0.803 2.453
H15 0.192 1.171 0.072
H16 1.864 0.456 0.377
H17 0.831 -1.537 -2.260
H18 1.545 -0.085 -2.139
H19 -1.756 -1.789 -2.558
H20 -2.887 -0.578 -2.587
H21 -2.127 -1.029 -1.210

Bond to hydrogen, length, relaxed length, force on H away from its neighbour:
C1–H10 1.107 1.091 -0.269
C1–H11 1.006 1.088 3.444
C1–H12 1.073 1.090 0.724
C2–H13 1.082 1.090 0.296
C2–H14 1.125 1.091 -0.807
C3–H15 1.198 1.096 -2.008
C3–H16 1.028 1.095 2.377
C6–H17 1.103 1.089 -0.106
C6–H18 0.959 1.089 6.221
C8–H19 1.004 1.089 3.771
C8–H20 0.873 1.087 13.628
C8–H21 1.147 1.087 -1.165

CN(C)NC(=O)NBr

Energy above the relaxed shape: 0.202 eV

Forces:
C1 -0.757 1.069 0.935
N2 0.345 -0.187 1.872
C3 -1.447 -0.219 -1.635
N4 0.569 -0.409 -2.204
C5 -1.641 1.183 1.441
O6 0.710 -0.878 -0.378
N7 -0.202 0.390 -0.135
Br8 0.033 -0.050 0.149
H9 0.232 -0.210 -0.407
H10 -0.416 0.181 -0.689
H11 0.222 -0.810 -0.272
H12 -0.038 -0.004 -0.117
H13 0.458 -0.172 0.103
H14 1.311 0.783 0.999
H15 0.129 -0.135 0.442
H16 0.494 -0.533 -0.107

Positions:
C1 -0.814 -0.834 -1.126
N2 0.297 -0.243 -0.430
C3 1.463 -0.063 -1.242
N4 -0.056 0.964 0.230
C5 -0.534 0.947 1.490
O6 -1.094 1.929 1.972
N7 -0.436 -0.275 2.134
Br8 -0.453 -0.209 3.970
H9 -1.637 -0.931 -0.402
H10 -1.123 -0.159 -1.909
H11 -0.542 -1.774 -1.537
H12 1.735 -1.027 -1.666
H13 1.218 0.639 -2.066
H14 2.263 0.281 -0.676
H15 -0.471 1.680 -0.374
H16 0.284 -0.850 1.754

Bond to hydrogen, length, relaxed length, force on H away from its neighbour:
C1–H9 1.100 1.087 -0.423
C1–H10 1.079 1.098 0.732
C1–H11 1.061 1.088 0.880
C3–H12 1.088 1.088 0.040
C3–H13 1.110 1.098 -0.286
C3–H14 1.039 1.086 1.814
N4–H15 1.025 1.014 -0.407
N7–H16 0.997 1.011 0.705